Calculated conformers (isolated molecules, atoms numbered as in the SMILES, hydrogens last, ±0.4 kJ/mol):

N[C@H](C(=O)OCF)c1ccccc1

{"conformer": "1", "shape": "H14-N1-C2-C3 42°; N1-C2-C3-O4 -28°; C2-C3-O5-C6 172°; C3-O5-C6-F7 -82°; N1-C2-C8-C9 -114°", "energy_above_the_lowest_kj_per_mol": 0.0}
{"conformer": "2", "shape": "H14-N1-C2-C3 37°; N1-C2-C3-O4 -28°; C2-C3-O5-C6 176°; C3-O5-C6-F7 84°; N1-C2-C8-C9 -128°", "energy_above_the_lowest_kj_per_mol": 0.2}
{"conformer": "3", "shape": "H14-N1-C2-C3 -47°; N1-C2-C3-O4 -13°; C2-C3-O5-C6 175°; C3-O5-C6-F7 -81°; N1-C2-C8-C9 -89°", "energy_above_the_lowest_kj_per_mol": 0.9}
{"conformer": "4", "shape": "H14-N1-C2-C3 -38°; N1-C2-C3-O4 8°; C2-C3-O5-C6 -176°; C3-O5-C6-F7 83°; N1-C2-C8-C9 39°", "energy_above_the_lowest_kj_per_mol": 1.1}
{"conformer": "5", "shape": "H14-N1-C2-C3 53°; N1-C2-C3-O4 133°; C2-C3-O5-C6 179°; C3-O5-C6-F7 -86°; N1-C2-C8-C9 176°", "energy_above_the_lowest_kj_per_mol": 3.1}

N[C@H](C(=O)NCCc1ccccc1)C1CCC1

{"conformer": "1", "shape": "H18-N1-C2-C3 -74°; N1-C2-C3-O4 158°; C2-C3-N5-C6 170°; C3-N5-C6-C7 -65°; N5-C6-C7-C8 -51°; hydrogen bond N5-H···N1 2.14 Å", "energy_above_the_lowest_kj_per_mol": 0.0}
{"conformer": "2", "shape": "H18-N1-C2-C3 -157°; N1-C2-C3-O4 -170°; C2-C3-N5-C6 176°; C3-N5-C6-C7 -77°; N5-C6-C7-C8 177°", "energy_above_the_lowest_kj_per_mol": 4.0}
{"conformer": "3", "shape": "H18-N1-C2-C3 -70°; N1-C2-C3-O4 155°; C2-C3-N5-C6 166°; C3-N5-C6-C7 -108°; N5-C6-C7-C8 49°; hydrogen bond N5-H···N1 2.15 Å", "energy_above_the_lowest_kj_per_mol": 4.0}
{"conformer": "4", "shape": "H18-N1-C2-C3 -154°; N1-C2-C3-O4 -175°; C2-C3-N5-C6 178°; C3-N5-C6-C7 82°; N5-C6-C7-C8 -177°; hydrogen bond N5-H···N1 2.10 Å", "energy_above_the_lowest_kj_per_mol": 8.5}
{"conformer": "5", "shape": "H18-N1-C2-C3 47°; N1-C2-C3-O4 -43°; C2-C3-N5-C6 180°; C3-N5-C6-C7 -76°; N5-C6-C7-C8 -60°", "energy_above_the_lowest_kj_per_mol": 9.9}

CNc1cnoc1/C=N/O

{"conformer": "1", "shape": "C1-N2-C3-C4 26°; O6-C7-C8-N9 -180°; C8-N9-O10-H17 179°", "energy_above_the_lowest_kj_per_mol": 0.0}
{"conformer": "2", "shape": "C1-N2-C3-C4 137°; O6-C7-C8-N9 166°; C8-N9-O10-H17 177°", "energy_above_the_lowest_kj_per_mol": 17.3}
{"conformer": "3", "shape": "C1-N2-C3-C4 19°; O6-C7-C8-N9 -2°; C8-N9-O10-H17 -179°", "energy_above_the_lowest_kj_per_mol": 19.4}
{"conformer": "4", "shape": "C1-N2-C3-C4 167°; O6-C7-C8-N9 0°; C8-N9-O10-H17 -180°", "energy_above_the_lowest_kj_per_mol": 21.2}

N[C@H](NC(=O)N1[C@H]2CNC[C@H]2[C@H](Cl)[C@H]1Cl)Sc1nnns1

{"conformer": "1", "shape": "H22-N1-C2-N3 -178°; N1-C2-N3-C4 -57°; C2-N3-C4-O5 17°; N3-C4-N6-C7 171°; N1-C2-S16-C17 -169°; hydrogen bond N1-H···O5 2.09 Å", "energy_above_the_lowest_kj_per_mol": 0.0}
{"conformer": "2", "shape": "H22-N1-C2-N3 -176°; N1-C2-N3-C4 157°; C2-N3-C4-O5 -10°; N3-C4-N6-C7 165°; N1-C2-S16-C17 63°; hydrogen bond N1-H···N18 2.29 Å", "energy_above_the_lowest_kj_per_mol": 0.5}
{"conformer": "3", "shape": "H22-N1-C2-N3 -66°; N1-C2-N3-C4 157°; C2-N3-C4-O5 -12°; N3-C4-N6-C7 165°; N1-C2-S16-C17 68°; hydrogen bond N1-H···N18 2.30 Å", "energy_above_the_lowest_kj_per_mol": 5.7}
{"conformer": "4", "shape": "H22-N1-C2-N3 -177°; N1-C2-N3-C4 162°; C2-N3-C4-O5 -9°; N3-C4-N6-C7 169°; N1-C2-S16-C17 -74°", "energy_above_the_lowest_kj_per_mol": 8.5}
{"conformer": "5", "shape": "H22-N1-C2-N3 -54°; N1-C2-N3-C4 150°; C2-N3-C4-O5 -21°; N3-C4-N6-C7 -31°; N1-C2-S16-C17 61°; hydrogen bond N3-H···N18 2.13 Å", "energy_above_the_lowest_kj_per_mol": 14.1}

N[C@H](NC(=O)N1[C@H]2CNC[C@H]2[C@@H](Cl)[C@H]1Cl)Sc1nnns1

{"conformer": "1", "shape": "H22-N1-C2-N3 44°; N1-C2-N3-C4 -54°; C2-N3-C4-O5 13°; N3-C4-N6-C7 -6°; N1-C2-S16-C17 -171°; hydrogen bond N1-H···O5 2.09 Å; hydrogen bond N3-H···N18 2.24 Å", "energy_above_the_lowest_kj_per_mol": 0.0}
{"conformer": "2", "shape": "H22-N1-C2-N3 -67°; N1-C2-N3-C4 158°; C2-N3-C4-O5 -15°; N3-C4-N6-C7 -4°; N1-C2-S16-C17 67°; hydrogen bond N3-H···N18 2.22 Å", "energy_above_the_lowest_kj_per_mol": 5.6}
{"conformer": "3", "shape": "H22-N1-C2-N3 64°; N1-C2-N3-C4 -56°; C2-N3-C4-O5 3°; N3-C4-N6-C7 -1°; N1-C2-S16-C17 -71°; hydrogen bond N1-H···O5 2.20 Å", "energy_above_the_lowest_kj_per_mol": 15.8}
{"conformer": "4", "shape": "H22-N1-C2-N3 -177°; N1-C2-N3-C4 160°; C2-N3-C4-O5 -6°; N3-C4-N6-C7 -169°; N1-C2-S16-C17 -73°", "energy_above_the_lowest_kj_per_mol": 16.3}
{"conformer": "5", "shape": "H22-N1-C2-N3 -61°; N1-C2-N3-C4 74°; C2-N3-C4-O5 11°; N3-C4-N6-C7 -173°; N1-C2-S16-C17 64°; hydrogen bond N3-H···N18 2.02 Å", "energy_above_the_lowest_kj_per_mol": 21.2}

N[C@H](NC(=O)N1[C@H]2CNC[C@@H]2[C@H](Cl)[C@H]1Cl)Sc1nnns1

{"conformer": "1", "shape": "H22-N1-C2-N3 -176°; N1-C2-N3-C4 165°; C2-N3-C4-O5 -25°; N3-C4-N6-C7 -28°; N1-C2-S16-C17 72°; hydrogen bond N3-H···N18 2.25 Å", "energy_above_the_lowest_kj_per_mol": 0.0}
{"conformer": "2", "shape": "H22-N1-C2-N3 -176°; N1-C2-N3-C4 157°; C2-N3-C4-O5 -11°; N3-C4-N6-C7 174°; N1-C2-S16-C17 64°; hydrogen bond N3-H···N18 2.27 Å", "energy_above_the_lowest_kj_per_mol": 0.3}
{"conformer": "3", "shape": "H22-N1-C2-N3 55°; N1-C2-N3-C4 -60°; C2-N3-C4-O5 23°; N3-C4-N6-C7 176°; N1-C2-S16-C17 -172°; hydrogen bond N1-H···O5 2.11 Å", "energy_above_the_lowest_kj_per_mol": 3.8}
{"conformer": "4", "shape": "H22-N1-C2-N3 -66°; N1-C2-N3-C4 158°; C2-N3-C4-O5 -12°; N3-C4-N6-C7 174°; N1-C2-S16-C17 68°; hydrogen bond N3-H···N18 2.27 Å", "energy_above_the_lowest_kj_per_mol": 5.3}
{"conformer": "5", "shape": "H22-N1-C2-N3 -171°; N1-C2-N3-C4 -52°; C2-N3-C4-O5 -10°; N3-C4-N6-C7 175°; N1-C2-S16-C17 -68°; hydrogen bond N1-H···O5 2.25 Å", "energy_above_the_lowest_kj_per_mol": 10.0}